Relaxed molecules, computed positions (Å). Atoms in no particular order

atom x y z
C1 3.290 -3.769 -0.944
H2 -2.165 4.959 0.376
C3 -2.241 3.892 0.517
C4 2.328 -3.115 -0.614
C5 4.456 -4.552 -1.342
C6 -0.058 -0.508 0.077
C7 -2.465 1.141 0.889
H8 -2.570 0.076 1.038
C9 -3.511 1.972 1.254
H10 1.935 -0.638 -0.794
H11 5.138 -3.963 -1.952
H12 4.153 -5.427 -1.916
C13 -0.160 0.827 -0.061
H14 -0.843 -1.110 0.516
C15 -3.391 3.345 1.066
Cl16 -4.697 4.382 1.519
C17 1.123 -1.218 -0.351
H18 0.677 1.356 -0.506
N19 1.207 -2.495 -0.205
H20 -0.300 3.467 -0.275
C21 -1.289 1.663 0.334
C22 -1.200 3.047 0.155
H23 -4.416 1.567 1.682
H24 4.998 -4.899 -0.464

Bonds of each atom but hydrogen, with their lengths:
C1: C4 1.209, C5 1.460
C3: H2 1.079, C15 1.387, C22 1.389
C4: C1 1.209, N19 1.345
C5: C1 1.460, H11 1.088, H12 1.089, H24 1.089
C6: C13 1.346, H14 1.082, C17 1.443
C7: H8 1.080, C9 1.385, C21 1.401
C9: C7 1.385, C15 1.391, H23 1.080
C13: C6 1.346, H18 1.086, C21 1.459
C15: C3 1.387, C9 1.391, Cl16 1.728
Cl16: C15 1.728
C17: C6 1.443, H10 1.092, N19 1.288
N19: C4 1.345, C17 1.288
C21: C7 1.401, C13 1.459, C22 1.398
C22: C3 1.389, H20 1.082, C21 1.398

Double bonds: C6=C13, C17=N19
Triple bond: C1#C4
Aromatic bonds: C3:C15, C3:C22, C7:C9, C7:C21, C9:C15, C21:C22

SMILES: CC#C/N=C/C=C/c1ccc(Cl)cc1

Atoms in the order of the SMILES: C5, C1, C4, N19, C17, C6, C13, C21, C7, C9, C15, Cl16, C3, C22

---

atom x y z
C1 1.442 -0.508 0.021
C2 -2.208 2.725 -1.712
H3 -1.468 1.545 2.206
H4 2.792 -1.076 -1.566
H5 -0.123 -0.200 3.003
F6 3.090 -3.565 -0.951
C7 -1.505 1.894 -2.688
C8 1.656 -3.154 0.860
C9 -0.922 0.960 1.475
N10 -0.930 1.230 -3.440
H11 0.341 -2.591 2.448
H12 1.758 -4.184 1.169
H13 -2.325 3.004 0.463
H14 -0.754 0.641 -0.679
C15 0.729 -0.926 1.149
C16 -0.126 -0.025 1.933
C17 -1.901 2.347 -0.289
C18 2.239 -1.392 -0.695
C19 0.868 -2.255 1.565
H20 -3.280 2.651 -1.906
C21 -1.165 1.292 0.083
H22 1.400 0.526 -0.289
C23 2.323 -2.704 -0.265
H24 -1.932 3.765 -1.895

Bonds of each atom but hydrogen, with their lengths:
C1: C15 1.398, C18 1.389, H22 1.080
C2: C7 1.462, C17 1.504, H20 1.092, H24 1.091
F6: C23 1.342
C7: C2 1.462, N10 1.156
C8: H12 1.080, C19 1.388, C23 1.383
C9: H3 1.084, C16 1.347, C21 1.452
N10: C7 1.156
C15: C1 1.398, C16 1.469, C19 1.400
C16: H5 1.084, C9 1.347, C15 1.469
C17: C2 1.504, H13 1.085, C21 1.339
C18: C1 1.389, H4 1.079, C23 1.383
C19: C8 1.388, H11 1.082, C15 1.400
C21: C9 1.452, H14 1.083, C17 1.339
C23: F6 1.342, C8 1.383, C18 1.383

Double bonds: C9=C16, C17=C21
Triple bond: C7#N10
Aromatic bonds: C1:C15, C1:C18, C8:C19, C8:C23, C15:C19, C18:C23

SMILES: N#CC/C=C/C=C\c1ccc(F)cc1

Atoms in the order of the SMILES: N10, C7, C2, C17, C21, C9, C16, C15, C19, C8, C23, F6, C18, C1

---

atom x y z
C1 0.004 0.010 0.987
H2 1.836 -1.091 1.117
H3 2.559 0.403 -2.332
H4 -1.609 -3.123 -2.292
H5 -1.888 -0.897 0.538
O6 -3.421 3.524 1.373
H7 0.133 -3.291 -2.621
H8 0.410 3.296 1.810
H9 -3.185 1.203 0.862
C10 0.808 -1.252 0.803
H11 2.499 0.381 -0.562
C12 -1.383 0.016 0.815
C13 -1.443 2.343 1.339
C14 0.642 1.195 1.351
N15 -2.210 3.581 1.523
C16 -2.115 1.181 0.989
O17 -0.431 -2.234 -0.929
H18 -0.686 -1.738 -2.930
C19 0.806 -1.755 -0.639
H20 1.712 1.200 1.511
H21 3.231 -0.988 -1.445
O22 -1.590 4.593 1.813
H23 0.406 -2.063 1.407
O24 1.170 -0.843 -1.593
C25 -0.072 2.373 1.530
C26 -0.652 -2.614 -2.289
Cl27 2.024 -3.181 -0.674
C28 2.446 -0.232 -1.461

Bonds of each atom but hydrogen, with their lengths:
C1: C10 1.508, C12 1.398, C14 1.394
O6: N15 1.222
C10: C1 1.508, H2 1.087, C19 1.527, H23 1.088
C12: C1 1.398, H5 1.080, C16 1.387
C13: N15 1.468, C16 1.387, C25 1.385
C14: C1 1.394, H20 1.082, C25 1.389
N15: O6 1.222, C13 1.468, O22 1.222
C16: H9 1.078, C12 1.387, C13 1.387
O17: C19 1.358, C26 1.429
C19: C10 1.527, O17 1.358, O24 1.369, Cl27 1.876
O22: N15 1.222
O24: C19 1.369, C28 1.421
C25: H8 1.078, C13 1.385, C14 1.389
C26: H4 1.084, H7 1.088, O17 1.429, H18 1.086
Cl27: C19 1.876
C28: H3 1.084, H11 1.089, H21 1.090, O24 1.421

Double bond: N15=O22
Aromatic bonds: C1:C12, C1:C14, C12:C16, C13:C16, C13:C25, C14:C25

SMILES: COC(Cl)(Cc1ccc([N+](=O)[O-])cc1)OC

Atoms in the order of the SMILES: C28, O24, C19, Cl27, C10, C1, C12, C16, C13, N15, O22, O6, C25, C14, O17, C26

---

atom x y z
H1 -0.492 0.285 -2.032
C2 1.580 0.676 -1.520
H3 -3.107 -1.214 2.331
H4 -2.687 0.255 1.302
C5 0.228 0.046 -1.255
H6 0.247 0.626 2.110
O7 -1.052 1.530 0.098
H8 1.927 -0.396 0.709
O9 -1.809 -1.585 0.689
H10 -0.679 -1.825 2.472
H11 0.366 -1.032 -1.186
H12 0.986 1.316 -3.383
C13 -2.407 -0.723 1.669
C14 -0.996 -1.077 1.754
N15 1.741 1.249 -2.729
C16 -0.313 0.575 0.063
H17 2.615 1.701 -2.929
O18 2.476 0.664 -0.684
C19 0.112 -0.142 1.342
O20 1.264 -0.929 1.179

Bonds of each atom but hydrogen, with their lengths:
C2: C5 1.515, N15 1.348, O18 1.226
C5: H1 1.086, C2 1.515, H11 1.089, C16 1.520
O7: C16 1.208
O9: C13 1.436, C14 1.433
C13: H3 1.081, H4 1.081, O9 1.436, C14 1.457
C14: O9 1.433, H10 1.084, C13 1.457, C19 1.507
N15: C2 1.348, H12 1.001, H17 1.004
C16: C5 1.520, O7 1.208, C19 1.527
O18: C2 1.226
C19: H6 1.094, C14 1.507, C16 1.527, O20 1.405
O20: H8 0.972, C19 1.405

Double bonds: C2=O18, O7=C16

SMILES: NC(=O)CC(=O)[C@H](O)[C@H]1CO1

Atoms in the order of the SMILES: N15, C2, O18, C5, C16, O7, C19, O20, C14, C13, O9

---

atom x y z
H1 -0.285 -1.545 0.083
C2 -0.003 -0.539 0.414
C3 1.540 1.356 -0.170
H4 -2.955 -0.012 2.186
H5 0.425 -1.333 2.437
H6 -1.260 -2.691 -3.579
C7 -2.566 -0.142 -0.003
C8 2.527 0.991 0.935
C9 -0.478 -0.798 -2.607
H10 -0.774 1.085 -1.741
H11 -2.517 -0.920 -0.749
H12 0.794 2.055 0.219
C13 0.810 -0.665 1.675
H14 2.457 -0.134 2.846
C15 -1.292 0.199 0.719
H16 0.703 0.919 -2.677
H17 2.059 1.866 -0.984
C18 -2.387 -0.540 1.436
H19 2.855 1.887 1.465
H20 3.429 0.555 0.492
H21 1.623 -0.620 -0.957
C22 1.934 0.016 1.908
H23 -2.220 -1.587 1.646
C24 0.050 0.406 -1.967
C25 -0.890 -1.809 -3.120
C26 0.845 0.104 -0.694
H27 -3.255 0.660 -0.223
H28 -1.167 1.235 1.008

Bonds of each atom but hydrogen, with their lengths:
C2: H1 1.096, C13 1.506, C15 1.516, C26 1.536
C3: C8 1.526, H12 1.094, H17 1.092, C26 1.525
C7: H11 1.079, C15 1.504, C18 1.504, H27 1.080
C8: C3 1.526, H19 1.091, H20 1.095, C22 1.500
C9: C24 1.462, C25 1.206
C13: C2 1.506, H5 1.084, C22 1.335
C15: C2 1.516, C7 1.504, C18 1.503, H28 1.083
C18: H4 1.079, C7 1.504, C15 1.503, H23 1.081
C22: C8 1.500, C13 1.335, H14 1.084
C24: C9 1.462, H10 1.091, H16 1.093, C26 1.531
C25: H6 1.061, C9 1.206
C26: C2 1.536, C3 1.525, H21 1.095, C24 1.531

Double bond: C13=C22
Triple bond: C9#C25

SMILES: C#CC[C@H]1CCC=C[C@H]1C1CC1

Atoms in the order of the SMILES: C25, C9, C24, C26, C3, C8, C22, C13, C2, C15, C18, C7

---

atom x y z
C1 1.219 0.736 0.857
H2 1.282 -3.403 -1.243
C3 0.848 -1.690 0.179
H4 -0.917 1.007 1.337
H5 0.397 -0.896 2.103
H6 1.864 0.822 -0.004
C7 -0.253 0.588 0.594
C8 -1.919 1.169 -1.142
H9 -2.571 1.626 -0.409
C10 -0.756 0.621 -0.788
H11 1.529 1.289 1.730
C12 1.080 -2.598 -0.581
C13 0.566 -0.604 1.077
H14 -2.245 1.173 -2.171
H15 -0.125 0.163 -1.540

Bonds of each atom but hydrogen, with their lengths:
C1: H6 1.079, C7 1.503, H11 1.079, C13 1.507
C3: C12 1.207, C13 1.437
C7: C1 1.503, H4 1.081, C10 1.471, C13 1.525
C8: H9 1.082, C10 1.333, H14 1.079
C10: C7 1.471, C8 1.333, H15 1.083
C12: H2 1.062, C3 1.207
C13: C1 1.507, C3 1.437, H5 1.080, C7 1.525

Double bond: C8=C10
Triple bond: C3#C12

SMILES: C#C[C@H]1C[C@H]1C=C

Atoms in the order of the SMILES: C12, C3, C13, C1, C7, C10, C8

---

atom x y z
C1 0.246 0.570 -0.494
H2 0.795 -0.392 1.363
C3 0.538 -2.472 -0.586
H4 -0.551 -0.984 -2.839
S5 -0.376 1.659 1.845
C6 0.261 -0.255 -2.769
H7 -0.291 1.423 -0.887
H8 2.098 -1.818 -1.822
O9 -0.872 2.705 0.997
H10 -1.429 -0.003 3.142
N11 0.842 -0.219 -1.437
H12 2.163 -1.206 -0.173
C13 0.307 0.417 0.840
C14 1.496 -1.427 -1.006
H15 1.032 -0.512 -3.493
C16 -1.769 0.876 2.600
H17 -0.129 0.730 -3.011
H18 -2.487 0.609 1.830
N19 -0.246 -3.263 -0.276
H20 -2.189 1.605 3.289
O21 0.559 1.957 2.890

Bonds of each atom but hydrogen, with their lengths:
C1: H7 1.082, N11 1.366, C13 1.344
C3: C14 1.479, N19 1.156
S5: O9 1.435, C13 1.738, C16 1.767, O21 1.434
C6: H4 1.093, N11 1.454, H15 1.088, H17 1.087
O9: S5 1.435
N11: C1 1.366, C6 1.454, C14 1.440
C13: C1 1.344, H2 1.080, S5 1.738
C14: C3 1.479, H8 1.087, N11 1.440, H12 1.090
C16: S5 1.767, H10 1.087, H18 1.086, H20 1.087
N19: C3 1.156
O21: S5 1.434

Double bonds: C1=C13, S5=O9, S5=O21
Triple bond: C3#N19

SMILES: CN(/C=C/S(C)(=O)=O)CC#N

Atoms in the order of the SMILES: C6, N11, C1, C13, S5, C16, O21, O9, C14, C3, N19

---

atom x y z
C1 -3.461 -0.732 0.982
H2 0.322 -1.486 -0.131
C3 -2.634 -0.099 -0.110
H4 -1.087 1.711 -1.017
H5 -3.620 -0.028 1.796
O6 -0.070 0.058 -1.450
H7 0.266 1.354 0.114
O8 -1.394 0.307 0.456
C9 4.316 0.733 0.505
H10 1.016 -1.604 -1.753
H11 -3.141 0.778 -0.527
H12 4.095 1.481 1.263
C13 0.813 -0.926 -0.929
H14 -2.457 -0.803 -0.926
C15 3.084 0.138 -0.003
C16 2.066 -0.352 -0.426
H17 4.952 -0.027 0.953
H18 -2.955 -1.610 1.380
C19 -0.555 0.932 -0.466
H20 4.873 1.214 -0.297
H21 -4.428 -1.039 0.589

Bonds of each atom but hydrogen, with their lengths:
C1: C3 1.509, H5 1.088, H18 1.089, H21 1.088
C3: C1 1.509, O8 1.422, H11 1.095, H14 1.092
O6: C13 1.421, C19 1.403
O8: C3 1.422, C19 1.394
C9: H12 1.088, C15 1.459, H17 1.088, H20 1.088
C13: H2 1.092, O6 1.421, H10 1.086, C16 1.467
C15: C9 1.459, C16 1.206
C16: C13 1.467, C15 1.206
C19: H4 1.092, O6 1.403, H7 1.090, O8 1.394

Triple bond: C15#C16

SMILES: CC#CCOCOCC

Atoms in the order of the SMILES: C9, C15, C16, C13, O6, C19, O8, C3, C1